# Electron affinities of radicals, calculated (gas phase, 298.15 K, machine-learned potential, ±2 kJ/mol)

radical                    anion                       electron affinity (kJ/mol)
CS[C]1CC(c2ccccc2)CCC1=O   CS[C-]1CC(c2ccccc2)CCC1=O   176.6
CSC1CC(c2ccccc2)C[CH]C1=O  CSC1CC(c2ccccc2)C[CH-]C1=O  192.6
[O]c1cccc(NCF)c1           [O-]c1cccc(NCF)c1           226.7
Oc1cccc([N]CF)c1           Oc1cccc([N-]CF)c1           211.3